## Calculated electron affinities of radicals (isolated molecules, 298.15 K, ±2 kJ/mol)

| radical | anion | electron affinity (kJ/mol) |
| --- | --- | --- |
| [CH2]C(=O)Nc1ccc(CC)o1 | [CH2-]C(=O)Nc1ccc(CC)o1 | 180 |
| [CH2]C(=O)Oc1ccc(CC)o1 | [CH2-]C(=O)Oc1ccc(CC)o1 | 214 |
| CCc1ccc([N]C(C)=O)o1 | CCc1ccc([N-]C(C)=O)o1 | 220 |